# Isomers, computed (gas phase, 298.15 K)

## C7H12N3OP (±0.5 kcal/mol)

isomer	relative enthalpy (kcal/mol)
C[C@H]1Oc2nn[nH]c2[C@@H]1P(C)C	52.9
CC(=O)NC[P@](C)c1c[nH]cn1	0.0
CP(C)[C@H](O)Cc1ccnnn1	57.7

## C5H8FNO (±0.4 kcal/mol)

isomer	relative enthalpy (kcal/mol)
N=C(CCF)[C@H]1CO1	13.0
CC(=O)[C@H]1N[C@@H]1CF	0.0

## C9H10O2 (±0.2 kcal/mol)

isomer	relative enthalpy (kcal/mol)
CC(=O)/C=C/C=C/C=C/C=O	0.0
CC(=O)/C=C/C=C\C=C\C=O	1.7
CC(=O)/C=C/C=C/C=C\C=O	2.6
CC(=O)/C=C/C=C\C=C/C=O	4.8

## C15H25N5O (±0.9 kcal/mol)

isomer	relative enthalpy (kcal/mol)
C[C@H](c1ncnnc1N(C)O)[C@@]12CCCC[C@@H]1NCCC2	44.2
C[C@H](O)[C@H]1CC[C@H](N)[C@H](C#Cc2nc[nH]n2)[C@@](C)(N)CC1	30.2
CC(C)(C)c1coc(C[C@H](Cc2nn[nH]n2)C(C)(C)C)n1	2.5
NC[C@H]1CC[C@@]2(N[C@H]3CCCCN3)c3nc[nH]c3C[C@H]2O1	0.0
CC[C@]1(Nc2nnc[nH]2)C[C@H]1CN[C@@H]1CCC[C@H](C=O)C1	12.1
CN(C)C1(N(C)[C@]2(CO)CC[C@H]2/C=N/c2ncc[nH]2)CC1	50.8

## C10H11NO3 (±0.2 kcal/mol)

isomer	relative enthalpy (kcal/mol)
O=[N+]([O-])c1ccc(/C=C/CCO)cc1	0.0
O=[N+]([O-])c1ccc(/C=C\CCO)cc1	1.6

## C7H13FS (±0.19 kcal/mol)

isomer	relative enthalpy (kcal/mol)
C[C@H]1CC[C@H](S)C[C@H]1F	0.0
C[C@H]1CC[C@@H](S)C[C@@H]1F	1.1
C[C@H]1CC[C@H](S)C[C@@H]1F	0.1
C[C@H]1CC[C@@H](S)C[C@H]1F	1.9